Geometry and vibrations, calculated (isolated molecules, Å, at the energy minimum):

CS(=O)(=O)c1cccc(C(=O)OCC(N)=O)c1, C10H11NO5S:

28
CS(=O)(=O)c1cccc(C(=O)OCC(N)=O)c1
H -0.6094 -0.0269 0.5061
H 0.8904 3.8917 -0.3090
H -3.0353 -3.6263 0.5965
C 0.9197 2.8301 -0.5104
C 1.7447 0.9376 -1.7497
H 0.8005 -3.9316 -0.6198
O 1.6706 -1.8658 -2.1550
C 1.7537 2.3021 -1.4901
C 0.8941 0.0919 -1.0388
H 2.4018 2.9554 -2.0557
O -2.0516 1.7035 1.6399
C 0.0894 1.9732 0.2048
H -0.5838 2.9777 3.7124
H 2.3828 0.5083 -2.5086
C 0.9050 -1.3563 -1.3789
S -0.9705 2.6273 1.4584
H 0.9111 3.1953 2.7584
C -0.0912 -3.4428 -1.0050
N -2.2040 -3.2333 0.1956
O -1.4316 -5.2819 -0.3933
H 0.3047 1.5441 3.1196
H -2.0716 -2.2408 0.1776
C -1.3090 -4.0743 -0.3643
H -0.1332 -3.6057 -2.0799
C 0.0614 0.6089 -0.0508
O -0.0497 -2.0391 -0.7202
C 0.0326 2.5749 2.9115
O -1.2216 4.0028 1.1488

Harmonic vibrations (cm^-1): 22, 28, 43, 48, 61, 101, 126, 141, 199, 210, 234, 259, 269, 278, 298, 319, 335, 398, 427, 460, 473, 516, 536, 545, 554, 572, 667, 668, 693, 744, 761, 792, 837, 866, 936, 941, 970, 975, 979, 1014, 1018, 1026, 1034, 1098, 1104, 1114, 1158, 1183, 1190, 1260, 1291, 1323, 1340, 1353, 1376, 1381, 1422, 1453, 1460, 1462, 1490, 1513, 1618, 1628, 1647, 1778, 1791, 3059, 3089, 3144, 3166, 3175, 3198, 3209, 3218, 3228, 3612, 3754
Zero-point energy: 548 kJ/mol
Entropy at 298.15 K (vibrations below 60 cm^-1 counted as 60): 553.3 J/(mol K)
Rotational constants (GHz): 0.670, 0.230, 0.179

CO/C(=C/Br)[C@]1(C(C)=O)CCCNC1, C10H16BrNO2:

30
CO/C(=C/Br)[C@]1(C(C)=O)CCCNC1
H 0.5196 -1.7052 3.7710
H 1.0681 -0.0120 3.7803
H 0.8405 -0.9657 -2.5302
C -0.0340 0.1622 -0.1638
H 2.9624 1.6065 -1.0488
C 0.2969 -0.7000 3.4302
C 0.8923 1.1423 -0.8834
H -2.0774 -0.3870 0.0619
H -0.0092 -1.9866 0.0643
H -1.5661 -2.3748 -1.6975
H -1.8668 1.2575 -0.5191
H 1.5762 -1.3261 -0.2803
O 0.2812 -0.7647 2.0160
Br -0.5815 3.1628 1.0941
H -1.1638 -1.8978 -3.3408
C -0.2139 1.5408 1.9729
H 2.5799 0.6029 0.3798
H -0.2029 1.6476 3.0422
C 0.0154 0.3828 1.3363
H -2.8210 -0.3406 -2.2212
H -0.6741 -0.3850 3.8157
N 0.3371 -1.6084 -1.9297
C 0.5205 -1.2509 -0.5388
C -1.0759 -1.6012 -2.2961
C 2.2412 1.4166 -0.2586
H 2.1568 2.3130 0.3560
C -1.5032 0.2371 -0.6303
O 0.6032 1.6158 -1.9608
H -1.3567 0.4737 -2.7647
C -1.7446 -0.2555 -2.0564

Harmonic vibrations (cm^-1): 46, 83, 98, 108, 130, 135, 177, 187, 204, 208, 232, 276, 283, 312, 339, 381, 406, 436, 464, 494, 542, 579, 613, 637, 668, 752, 786, 830, 846, 867, 900, 933, 961, 979, 993, 1030, 1040, 1073, 1105, 1135, 1169, 1181, 1183, 1193, 1207, 1241, 1246, 1263, 1332, 1342, 1353, 1360, 1387, 1388, 1394, 1399, 1472, 1477, 1480, 1486, 1487, 1491, 1502, 1505, 1509, 1517, 1645, 1758, 3019, 3021, 3023, 3044, 3049, 3063, 3089, 3093, 3102, 3114, 3119, 3127, 3154, 3161, 3259, 3507
Zero-point energy: 665 kJ/mol
Entropy at 298.15 K (vibrations below 60 cm^-1 counted as 60): 507.1 J/(mol K)
Rotational constants (GHz): 0.701, 0.415, 0.338

CO/C(=C\Br)[C@]1(C(C)=O)CCCNC1, C10H16BrNO2:

30
CO/C(=C\Br)[C@]1(C(C)=O)CCCNC1
H -2.2332 -2.3980 0.3524
H -2.2828 0.3657 -0.5641
C 0.9558 2.3597 -1.8264
C -0.3142 1.0506 -0.2774
H 1.2847 -2.3586 -1.8541
C 0.8684 0.4800 1.8148
H 2.0297 2.5189 -1.8789
H 1.9678 -0.2420 -0.6778
H 0.3068 2.5262 1.9257
C 0.2007 -0.1060 0.5511
N -1.4975 -1.8150 -0.0230
O 0.6756 1.9700 -0.4807
Br -2.2722 2.6814 -1.5655
H 0.5885 1.7473 3.5001
C -1.5756 1.1654 -0.6967
H -0.3969 -1.7267 1.7968
C -0.8871 -1.0649 1.0669
H 0.0712 -1.0999 -2.0768
H 0.4316 3.2758 -2.0850
C -0.5185 -2.6436 -0.7212
H 1.7520 -1.5706 0.4404
H -1.6679 -0.5095 1.5882
C 0.5438 -1.7486 -1.3363
H 0.6646 1.5705 -2.5188
C 1.2238 -0.9173 -0.2552
H -1.0379 -3.2132 -1.4907
H -0.0306 -3.3586 -0.0408
O 1.8916 0.0053 2.2504
H -0.9076 1.4386 2.5732
C 0.1652 1.6170 2.5093

Harmonic vibrations (cm^-1): 38, 49, 58, 87, 106, 119, 138, 168, 181, 191, 231, 233, 292, 301, 320, 361, 397, 405, 463, 506, 547, 603, 606, 697, 724, 775, 794, 803, 861, 888, 902, 918, 944, 991, 1008, 1030, 1058, 1075, 1080, 1143, 1158, 1170, 1176, 1200, 1219, 1223, 1231, 1255, 1295, 1322, 1345, 1357, 1369, 1384, 1394, 1428, 1472, 1479, 1483, 1487, 1490, 1495, 1498, 1502, 1516, 1518, 1674, 1772, 2942, 2952, 3041, 3044, 3052, 3056, 3076, 3089, 3091, 3106, 3126, 3131, 3144, 3165, 3255, 3531
Zero-point energy: 663 kJ/mol
Entropy at 298.15 K (vibrations below 60 cm^-1 counted as 60): 525.3 J/(mol K)
Rotational constants (GHz): 0.721, 0.356, 0.307

C#C[C@H]1CCC[C@@H](O)O1, C7H10O2:

19
C#C[C@H]1CCC[C@@H](O)O1
H -0.4049 -4.0751 -2.2414
H 1.1785 0.6840 1.7879
O 0.9636 -0.1847 -0.7197
H -0.4318 -1.3611 1.2452
H -0.9663 0.0145 -1.4105
C -0.9139 0.7484 1.2256
O 2.3566 1.5474 -0.3002
C -0.3961 -3.0978 -1.8274
H 0.5753 2.3143 1.4712
C -0.9918 -0.6534 0.6323
C 1.0264 1.1571 -0.2624
C -0.3791 -0.6541 -0.7653
H 2.6922 1.3461 -1.1776
H 0.4126 1.7701 -0.9421
H -1.5760 1.4146 0.6652
C 0.5158 1.2740 1.1534
H -1.2675 0.7459 2.2557
C -0.3711 -1.9874 -1.3621
H -2.0225 -1.0029 0.5721

Harmonic vibrations (cm^-1): 111, 131, 166, 250, 294, 318, 369, 406, 442, 490, 535, 549, 608, 645, 676, 841, 866, 912, 937, 942, 1038, 1070, 1091, 1115, 1135, 1170, 1198, 1226, 1281, 1303, 1332, 1353, 1357, 1380, 1395, 1416, 1472, 1483, 1489, 1506, 2184, 2936, 2972, 3029, 3053, 3058, 3095, 3107, 3115, 3465, 3828
Zero-point energy: 420 kJ/mol
Entropy at 298.15 K (vibrations below 60 cm^-1 counted as 60): 375.8 J/(mol K)
Rotational constants (GHz): 2.806, 1.228, 0.901